Vibrations, computed (gas phase, harmonic):

CC#CBCC(C)=O, C6H9BO:

Vibrational wavenumbers, cm⁻¹: 21, 32, 60, 98, 122, 162, 175, 307, 360, 392, 456, 503, 617, 629, 696, 805, 880, 918, 981, 1038, 1047, 1057, 1085, 1135, 1226, 1248, 1288, 1392, 1414, 1422, 1473, 1482, 1488, 1490, 1770, 2239, 2628, 3014, 3041, 3049, 3078, 3112, 3124, 3131, 3162
Zero-point energy: 3.648 eV
Entropy at 298.15 K (vibrations below 60 cm^-1 counted as 60): 422.3 J/(mol K)
Rotational constants (GHz): 3.047, 1.143, 0.988

CNc1cc(Br)c(OC(F)(F)F)nc1C, C8H8BrF3N2O:

Vibrational wavenumbers, cm⁻¹: 16, 52, 89, 94, 111, 133, 155, 186, 202, 238, 267, 270, 295, 346, 375, 398, 453, 462, 494, 502, 571, 598, 623, 644, 658, 729, 742, 758, 841, 889, 921, 1007, 1055, 1058, 1087, 1149, 1165, 1224, 1242, 1243, 1263, 1273, 1306, 1363, 1403, 1446, 1453, 1475, 1493, 1497, 1501, 1525, 1542, 1628, 1640, 3003, 3023, 3084, 3087, 3144, 3159, 3221, 3623
Zero-point energy: 4.370 eV
Entropy at 298.15 K (vibrations below 60 cm^-1 counted as 60): 511.2 J/(mol K)
Rotational constants (GHz): 0.514, 0.355, 0.219

OB(O)NC(=S)Nc1cccs1, C5H7BN2O2S2:

Vibrational wavenumbers, cm⁻¹: 23, 43, 70, 85, 128, 199, 271, 278, 352, 370, 413, 487, 508, 520, 573, 612, 634, 636, 655, 707, 721, 743, 746, 758, 777, 862, 872, 926, 974, 1035, 1057, 1103, 1135, 1180, 1220, 1272, 1327, 1395, 1423, 1463, 1477, 1534, 1566, 1587, 3219, 3232, 3254, 3524, 3554, 3612, 3884
Zero-point energy: 3.657 eV
Entropy at 298.15 K (vibrations below 60 cm^-1 counted as 60): 454.3 J/(mol K)
Rotational constants (GHz): 1.180, 0.427, 0.353

NC/C(=C/c1ccc(C(F)(F)F)cc1)C1CC1, C13H14F3N:

Vibrational wavenumbers, cm⁻¹: 8, 32, 42, 66, 75, 105, 126, 183, 193, 227, 240, 267, 292, 315, 376, 402, 412, 413, 437, 518, 554, 585, 606, 627, 645, 674, 729, 761, 774, 804, 830, 841, 854, 854, 875, 886, 927, 946, 956, 979, 991, 1036, 1059, 1086, 1089, 1091, 1106, 1129, 1135, 1174, 1174, 1186, 1204, 1205, 1206, 1228, 1247, 1324, 1340, 1347, 1359, 1375, 1389, 1430, 1448, 1472, 1489, 1513, 1557, 1618, 1662, 1665, 1692, 3044, 3093, 3132, 3135, 3142, 3149, 3181, 3198, 3214, 3216, 3229, 3243, 3496, 3585
Zero-point energy: 6.727 eV
Entropy at 298.15 K (vibrations below 60 cm^-1 counted as 60): 534.7 J/(mol K)
Rotational constants (GHz): 1.186, 0.192, 0.181